**Reaction enthalpies from bond strengths (calculated, isolated molecules, 298.15 K, bond dissociation enthalpies in kcal/mol, machine-learned potential, ±0.5 kcal/mol)**

OC(S)c1cccs1 + hydrogen peroxide (OO) -> OC(O)S + 2-hydroxythiophene (Oc1cccs1): ΔH -54.7 kcal/mol
  broken: C-C in OC(S)c1cccs1 100.3, O-O in hydrogen peroxide (OO) 50.1
  formed: C-O in OC(O)S 94.5, C-O in 2-hydroxythiophene (Oc1cccs1) 110.6